## Reaction thermochemistry (computed, isolated molecules, 298.15 K, from a machine-learned potential, ±0.6 kcal/mol)

{"reaction": "C#CC=CC1CC1C + Br (hydrogen bromide) = C#CC(Br)CC1CC1C", "type": "addition of hydrogen bromide to the C=C bond", "delta_h_kcal_per_mol": -10.4, "gibbs_energy_of_reaction_kcal_per_mol": 0.3}
{"reaction": "C#CC=CC1CC1C + O (water) = C#CCC(O)C1CC1C", "type": "addition of water to the C=C bond", "delta_h_kcal_per_mol": -7.0, "gibbs_energy_of_reaction_kcal_per_mol": 4.2}
{"reaction": "C#CC=CC1CC1C + [H][H] (hydrogen) = C#CC=CCC(C)C", "type": "opening of the three-membered ring with hydrogen", "delta_h_kcal_per_mol": -34.6, "gibbs_energy_of_reaction_kcal_per_mol": -26.6}
{"reaction": "C#CC=CC1CC1C + C (methane) = C#CC=C (vinylacetylene) + CC1CC1C", "type": "exchange of groups with methane", "delta_h_kcal_per_mol": 7.8, "gibbs_energy_of_reaction_kcal_per_mol": 6.4}
{"reaction": "C#CC=CC1CC1C + [H][H] (hydrogen) = C=CC=CC1CC1C", "type": "hydrogenation of the C#C bond to C=C", "delta_h_kcal_per_mol": -40.5, "gibbs_energy_of_reaction_kcal_per_mol": -31.7}
{"reaction": "C#CC=CC1CC1C + [H][H] (hydrogen) = C#CC=CCCCC", "type": "opening of the three-membered ring with hydrogen", "delta_h_kcal_per_mol": -32.7, "gibbs_energy_of_reaction_kcal_per_mol": -24.9}
{"reaction": "C#CC=CC1CC1C + Cl (hydrogen chloride) = C#CC(Cl)CC1CC1C", "type": "addition of hydrogen chloride to the C=C bond", "delta_h_kcal_per_mol": -7.8, "gibbs_energy_of_reaction_kcal_per_mol": 2.8}
{"reaction": "C#CC=CC1CC1C + C (methane) = C#C (acetylene) + CC=CC1CC1C", "type": "exchange of groups with methane", "delta_h_kcal_per_mol": 10.6, "gibbs_energy_of_reaction_kcal_per_mol": 10.4}
{"reaction": "C=CC1CCC(N)C1 + BrBr (bromine) = NC1CCC(C(Br)CBr)C1", "type": "addition of bromine to the C=C bond", "delta_h_kcal_per_mol": -30.3, "gibbs_energy_of_reaction_kcal_per_mol": -18.5}
{"reaction": "C=CC1CCC(N)C1 + [H][H] (hydrogen) = CCC1CCC(N)C1", "type": "hydrogenation of the C=C bond", "delta_h_kcal_per_mol": -29.8, "gibbs_energy_of_reaction_kcal_per_mol": -20.8}
{"reaction": "C=CC1CCC(N)C1 + Br (hydrogen bromide) = NC1CCC(CCBr)C1", "type": "addition of hydrogen bromide to the C=C bond", "delta_h_kcal_per_mol": -16.9, "gibbs_energy_of_reaction_kcal_per_mol": -6.2}
{"reaction": "C=CC1CCC(N)C1 + ClCl (chlorine) = C=CC1CCC(N)(Cl)C1 + Cl (hydrogen chloride)", "type": "chlorination of a saturated carbon", "delta_h_kcal_per_mol": -37.6, "gibbs_energy_of_reaction_kcal_per_mol": -36.8}
{"reaction": "C=CC1CCC(N)C1 + ClCl (chlorine) = C=CC1(Cl)CCC(N)C1 + Cl (hydrogen chloride)", "type": "chlorination of a saturated carbon", "delta_h_kcal_per_mol": -32.1, "gibbs_energy_of_reaction_kcal_per_mol": -31.1}
{"reaction": "C=CC1CCC(N)C1 + Cl (hydrogen chloride) = CC(Cl)C1CCC(N)C1", "type": "addition of hydrogen chloride to the C=C bond", "delta_h_kcal_per_mol": -18.7, "gibbs_energy_of_reaction_kcal_per_mol": -7.4}
{"reaction": "C=CC1CCC(N)C1 + C=CC=C (1,3-butadiene) = NC1CCC(C2CC=CCC2)C1", "type": "Diels-Alder reaction with 1,3-butadiene", "delta_h_kcal_per_mol": -39.4, "gibbs_energy_of_reaction_kcal_per_mol": -24.1}
{"reaction": "C=CC1CCC(N)C1 + Cl (hydrogen chloride) = NC1CCC(CCCl)C1", "type": "addition of hydrogen chloride to the C=C bond", "delta_h_kcal_per_mol": -14.5, "gibbs_energy_of_reaction_kcal_per_mol": -3.9}